# Calculated enthalpies of isomers (gas phase, 298.15 K)

## C10H17NO3 (±3 kJ/mol)

isomer	ΔH relative to the lowest isomer listed (kJ/mol)
COC[C@H]1C(=O)NC(=O)[C@@H]1C(C)(C)C	0
CC(=O)O[C@H]1C[C@@H](N(C)C)CCC1=O	81
COC(=O)[C@H]1CCC(=O)[C@H](N(C)C)C1	93
COC(=O)[C@H]1C[C@H](N(C)C)CCC1=O	95
CC(C)(C)[C@H]1C[C@H]([N+](=O)[O-])CCC1=O	287
CC(C)(C)[C@H]1CCC(=O)[C@H]([N+](=O)[O-])C1	300

## C13H20F3NO (±1.2 kJ/mol)

isomer	ΔH relative to the lowest isomer listed (kJ/mol)
CC(=O)N[C@H]1C[C@H]2CCCCC[C@H]2[C@@H]1C(F)(F)F	0
CC(=O)N[C@H]1C[C@H]2CCCCC[C@@H]2[C@@H]1C(F)(F)F	10
CC(=O)N[C@H]1C[C@H]2CCCCC[C@H]2[C@H]1C(F)(F)F	17
CC(=O)N[C@H]1C[C@@H]2CCCCC[C@H]2[C@H]1C(F)(F)F	17

## C6H6BrN (±0.8 kJ/mol)

isomer	ΔH relative to the lowest isomer listed (kJ/mol)
C#CC/C=C/C=N/Br	0
C#CC/C=C/C=N\Br	3
C#CC/C=C\C=N\Br	11
C#CC/C=C\C=N/Br	15

## C6H10OS (±0.8 kJ/mol)

isomer	ΔH relative to the lowest isomer listed (kJ/mol)
CC(=O)C/C(C)=C\S	0
CC(=O)C/C(C)=C/S	3

## C11H16ClF2NO (±1.1 kJ/mol)

isomer	ΔH relative to the lowest isomer listed (kJ/mol)
C=C[C@]1(Cl)CC[C@H](C(F)F)[C@]1(NC)C(C)=O	0
C=C[C@]1(Cl)CC[C@H](C(F)F)[C@@]1(NC)C(C)=O	3
C=C[C@]1(Cl)CC[C@@H](C(F)F)[C@]1(NC)C(C)=O	8
C=C[C@]1(Cl)CC[C@@H](C(F)F)[C@@]1(NC)C(C)=O	10

## C8H14O4 (±0.9 kJ/mol)

isomer	ΔH relative to the lowest isomer listed (kJ/mol)
C=CCC[C@H](O)[C@@H](O)C(=O)OC	0
C=CCC[C@H](O)[C@H](O)C(=O)OC	3

## C4H12N2O2S (±1.7 kJ/mol)

isomer	ΔH relative to the lowest isomer listed (kJ/mol)
CS(=O)(=O)CNCCN	0
CN(C)CNS(C)(=O)=O	1

## C9H15NO2S (±1 kJ/mol)

isomer	ΔH relative to the lowest isomer listed (kJ/mol)
C=C[C@H](S/C=C\[N+](=O)[O-])C(C)(C)C	0
C=C[C@H](S/C=C/[N+](=O)[O-])C(C)(C)C	2